**Calculated acidities (isolated molecules, 298.15 K, from a machine-learned potential, ±2 kJ/mol)**

**CC(C)(C)c1[nH]nc2cccnc12**

ion formed: atom, deprotonation enthalpy (kJ/mol)
CC(C)(C)c1[n-]nc2cccnc12: N, 1421

**COC(=O)CC=Cc1cccc(N(C)C)c1**

COC(=O)[CH-]C=Cc1cccc(N(C)C)c1: C, 1451

**C#CC1C=CC=C1**

[C-]#CC1C=CC=C1: C, 1580

**O=C1CC1c1ccc(Cl)cc1**

O=C1C[C-]1c1ccc(Cl)cc1: C, 1450
O=C1[CH-]C1c1ccc(Cl)cc1: C, 1471

**COCCC(=O)N=[N+]=[N-]**

COC[CH-]C(=O)N=[N+]=[N-]: C, 1463

**N#CCC(=O)CC(=O)O**

N#C[CH-]C(=O)CC(=O)O: C, 1331
N#CCC(=O)[CH-]C(=O)O: C, 1341
N#CCC(=O)CC(=O)[O-]: O, 1364

**C1CNC2CC2C1**

C1C[N-]C2CC2C1: N, 1631